Calculated bond dissociation enthalpy by substituent (isolated molecules, 298.15 K, ±0.5 kcal/mol):

substituent: molecule; product; bond dissociation enthalpy (kcal/mol)
methylsulfonyl: CNC(=O)OCS(C)(=O)=O; C[N]C(=O)OCS(C)(=O)=O + [H]; 108.6
isopropyl: CNC(=O)OCC(C)C; C[N]C(=O)OCC(C)C + [H]; 107.2
acetoxy: CNC(=O)OCOC(C)=O; C[N]C(=O)OCOC(C)=O + [H]; 108.5
mercapto: CNC(=O)OCS; C[N]C(=O)OCS + [H]; 107.9
benzyl: CNC(=O)OCCc1ccccc1; C[N]C(=O)OCCc1ccccc1 + [H]; 107.3
cyano: CNC(=O)OCC#N; C[N]C(=O)OCC#N + [H]; 108.4
bromo: CNC(=O)OCBr; C[N]C(=O)OCBr + [H]; 106.1
amino: CNC(=O)OCN; C[N]C(=O)OCN + [H]; 106.5
tert-butyl: CNC(=O)OCC(C)(C)C; C[N]C(=O)OCC(C)(C)C + [H]; 106.9
vinyl: C=CCOC(=O)NC; C=CCOC(=O)[N]C + [H]; 107.5
acetamido: CNC(=O)OCNC(C)=O; C[N]C(=O)OCNC(C)=O + [H]; 108.3
ethyl: CCCOC(=O)NC; CCCOC(=O)[N]C + [H]; 107.1
fluoro: CNC(=O)OCF; C[N]C(=O)OCF + [H]; 108.5
carbamoyl: CNC(=O)OCC(N)=O; C[N]C(=O)OCC(N)=O + [H]; 107.8
methoxycarbonyl: CNC(=O)OCC(=O)OC; C[N]C(=O)OCC(=O)OC + [H]; 107.3
hydroxymethyl: CNC(=O)OCCO; C[N]C(=O)OCCO + [H]; 108.8
acetyl: CNC(=O)OCC(C)=O; C[N]C(=O)OCC(C)=O + [H]; 107.2
trifluoromethyl: CNC(=O)OCC(F)(F)F; C[N]C(=O)OCC(F)(F)F + [H]; 108.4
aminomethyl: CNC(=O)OCCN; C[N]C(=O)OCCN + [H]; 107.1
H: CNC(=O)OC; C[N]C(=O)OC + [H]; 107.2

methylperoxy: COOCC(=O)NCC(C)C; COOCC(=O)N[CH]C(C)C + [H]; 94.6
sulfooxy: CC(C)CNC(=O)COS(=O)(=O)O; CC(C)[CH]NC(=O)COS(=O)(=O)O + [H]; 96.0
ethynyl: C#CCC(=O)NCC(C)C; C#CCC(=O)N[CH]C(C)C + [H]; 93.9
methoxycarbonyl: COC(=O)CC(=O)NCC(C)C; COC(=O)CC(=O)N[CH]C(C)C + [H]; 93.7
benzyl: CC(C)CNC(=O)CCc1ccccc1; CC(C)[CH]NC(=O)CCc1ccccc1 + [H]; 94.5
methyl: CCC(=O)NCC(C)C; CCC(=O)N[CH]C(C)C + [H]; 94.1
hydroxymethyl: CC(C)CNC(=O)CCO; CC(C)[CH]NC(=O)CCO + [H]; 94.9
hydroxy: CC(C)CNC(=O)CO; CC(C)[CH]NC(=O)CO + [H]; 94.7
formyl: CC(C)CNC(=O)CC=O; CC(C)[CH]NC(=O)CC=O + [H]; 93.6
methylsulfonyl: CC(C)CNC(=O)CS(C)(=O)=O; CC(C)[CH]NC(=O)CS(C)(=O)=O + [H]; 94.5
methoxy: COCC(=O)NCC(C)C; COCC(=O)N[CH]C(C)C + [H]; 93.7
tert-butyl: CC(C)CNC(=O)CC(C)(C)C; CC(C)[CH]NC(=O)CC(C)(C)C + [H]; 94.2
aminomethyl: CC(C)CNC(=O)CCN; CC(C)[CH]NC(=O)CCN + [H]; 93.2
cyclopropyl: CC(C)CNC(=O)CC1CC1; CC(C)[CH]NC(=O)CC1CC1 + [H]; 93.8
phenyl: CC(C)CNC(=O)Cc1ccccc1; CC(C)[CH]NC(=O)Cc1ccccc1 + [H]; 93.8
trifluoromethyl: CC(C)CNC(=O)CC(F)(F)F; CC(C)[CH]NC(=O)CC(F)(F)F + [H]; 96.8
acetamido: CC(=O)NCC(=O)NCC(C)C; CC(=O)NCC(=O)N[CH]C(C)C + [H]; 93.9
cyano: CC(C)CNC(=O)CC#N; CC(C)[CH]NC(=O)CC#N + [H]; 94.2
acetyl: CC(=O)CC(=O)NCC(C)C; CC(=O)CC(=O)N[CH]C(C)C + [H]; 93.6
diazomethyl: CC(C)CNC(=O)CC=[N+]=[N-]; CC(C)[CH]NC(=O)CC=[N+]=[N-] + [H]; 94.7

methyl: CCCCCCCl; [CH2]C + [CH2]CCCCl; 88.4
carbamoyl: NC(=O)CCCCCCl; [CH2]C(N)=O + [CH2]CCCCl; 86.6
methoxycarbonyl: COC(=O)CCCCCCl; [CH2]C(=O)OC + [CH2]CCCCl; 86.2
cyano: N#CCCCCCCl; [CH2]C#N + [CH2]CCCCl; 83.3
cyclopropyl: ClCCCCCC1CC1; [CH2]CCCCl + [CH2]C1CC1; 86.1
formyl: O=CCCCCCCl; [CH2]C=O + [CH2]CCCCl; 82.8
amino: NCCCCCCl; [CH2]N + [CH2]CCCCl; 81.6
benzyl: ClCCCCCCc1ccccc1; [CH2]CCCCl + [CH2]Cc1ccccc1; 89.3
dimethylamino: CN(C)CCCCCCl; [CH2]N(C)C + [CH2]CCCCl; 80.7
carboxy: O=C(O)CCCCCCl; [CH2]C(=O)O + [CH2]CCCCl; 85.9
methylthio: CSCCCCCCl; [CH2]SC + [CH2]CCCCl; 81.0
methoxy: COCCCCCCl; [CH2]OC + [CH2]CCCCl; 86.6
phenyl: ClCCCCCc1ccccc1; [CH2]CCCCl + [CH2]c1ccccc1; 77.1
H: CCCCCCl; [CH3] + [CH2]CCCCl; 89.3
hydroxy: OCCCCCCl; [CH2]O + [CH2]CCCCl; 86.3
acetyl: CC(=O)CCCCCCl; [CH2]C(C)=O + [CH2]CCCCl; 84.1
trifluoromethyl: FC(F)(F)CCCCCCl; [CH2]C(F)(F)F + [CH2]CCCCl; 92.6
aminomethyl: NCCCCCCCl; [CH2]CN + [CH2]CCCCl; 88.8
acetamido: CC(=O)NCCCCCCl; [CH2]NC(C)=O + [CH2]CCCCl; 84.3
bromo: ClCCCCCBr; [CH2]CCCCl + [CH2]Br; 89.6